**Computed proton affinities of O=C1CCC(Cl)CC1 (gas phase, 298.15 K, ±1.9 kJ/mol)**

ion formed: atom, proton affinity (kJ/mol)
- [OH+]=C1CCC(Cl)CC1: O, 826